Proton affinities, computed (gas phase, 298.15 K, machine-learned potential, ±0.6 kcal/mol)

CN(CC(C)(C)C)C(=O)CS(C)(=O)=O:

| ion formed | atom | proton affinity (kcal/mol) |
| --- | --- | --- |
| CN(CC(C)(C)C)C(=[OH+])CS(C)(=O)=O | O | 217.4 |

CCCC(=O)c1cccc(N(C)C)c1:

| ion formed | atom | proton affinity (kcal/mol) |
| --- | --- | --- |
| CCCC(=O)c1cccc([NH+](C)C)c1 | N | 224.1 |
| CCCC(=[OH+])c1cccc(N(C)C)c1 | O | 213.8 |

Cc1nc(CN)cs1:

| ion formed | atom | proton affinity (kcal/mol) |
| --- | --- | --- |
| Cc1[nH+]c(CN)cs1 | N | 228.9 |
| Cc1nc(C[NH3+])cs1 | N | 225.1 |